Geometry, computed (isolated molecules, Å, at the energy minimum)

C=Cc1nnc(NO)c(/C=N/[C@H]2O[C@](Br)(CCl)CS2)n1, C10H11BrClN5O2S

31
C=Cc1nnc(NO)c(/C=N/[C@H]2O[C@](Br)(CCl)CS2)n1
H -3.462 -2.175 -1.229
N 1.329 -3.438 -1.363
H 3.265 -3.401 -1.191
C -0.290 2.861 1.641
H 1.843 2.637 -0.606
C -3.415 -3.225 -1.476
H 2.858 -0.809 -0.536
C -2.244 -3.855 -1.583
H 1.202 4.282 2.199
C 1.436 -2.133 -1.119
S 2.235 2.143 1.750
H -0.692 0.535 -0.424
N -0.914 -1.890 -1.071
H -1.736 4.055 2.680
H -4.341 -3.757 -1.634
C 0.268 -1.339 -0.925
N 2.689 -1.624 -1.109
N 0.125 -3.980 -1.505
H 0.857 3.079 3.473
O 3.729 -2.557 -1.041
O 0.054 2.599 0.330
H -2.241 3.519 1.061
C 0.966 3.240 2.405
H -2.187 -4.906 -1.829
Br -1.100 1.248 2.497
C 1.347 2.037 0.155
Cl -0.890 5.440 0.975
N 1.382 0.670 -0.277
C -1.411 3.880 1.660
C -0.948 -3.204 -1.385
C 0.285 0.068 -0.520

Rotational constants (GHz): 0.370, 0.130, 0.110

C=Cc1nnc(NO)c(/C=N\[C@H]2O[C@](Br)(CCl)CS2)n1, C10H11BrClN5O2S

31
C=Cc1nnc(NO)c(/C=N\[C@H]2O[C@](Br)(CCl)CS2)n1
Cl -3.731 2.969 2.045
H 5.260 -1.674 -0.381
N 0.870 -1.402 0.085
C 3.133 -1.079 -0.490
H -3.770 0.897 0.351
C -2.458 2.446 -0.317
N 0.378 1.348 -0.975
C -0.623 1.026 0.005
C 1.297 -2.569 0.633
N 4.131 -0.342 -1.099
H -3.802 1.144 -1.418
H -1.627 -3.826 1.950
H -2.640 4.399 0.533
N 2.549 -3.007 0.603
H -1.383 -2.236 1.028
S -1.865 -0.105 -0.723
C 1.405 0.617 -1.157
C -0.965 -3.146 1.436
C -3.176 1.123 -0.532
O 5.425 -0.853 -0.880
H -0.209 0.605 0.919
H 2.111 0.959 -1.910
C 1.777 -0.648 -0.489
C -3.251 3.510 0.416
O -1.292 2.210 0.379
Br -2.102 3.275 -2.096
H 4.144 0.632 -0.828
N 3.482 -2.238 0.034
H -4.154 3.745 -0.136
C 0.331 -3.436 1.307
H 0.752 -4.347 1.709

Rotational constants (GHz): 0.386, 0.123, 0.104

NC(=O)[C@H]1CO[C@H](S)C1, C5H9NO2S

18
NC(=O)[C@H]1CO[C@H](S)C1
O -0.069 -1.780 0.745
H -1.694 3.355 0.256
C 0.014 0.485 -0.012
H 0.338 -2.688 -1.006
C -0.151 -0.438 1.221
C 0.593 -1.768 -0.489
C 0.102 -0.504 -1.176
S 2.419 -1.677 -0.322
H 0.640 -0.255 1.948
H -1.122 -0.327 1.698
N -0.947 2.687 0.319
C -1.166 1.428 -0.143
H 0.751 -0.164 -1.980
H -0.900 -0.679 -1.565
O -2.244 1.073 -0.578
H -0.036 2.994 0.596
H 2.531 -2.791 0.409
H 0.940 1.051 0.080

Rotational constants (GHz): 3.101, 0.781, 0.753

NC(=O)[C@H]1CO[C@@H](S)C1, C5H9NO2S

18
NC(=O)[C@H]1CO[C@@H](S)C1
H 1.169 -1.641 1.254
C -0.816 -0.348 -1.042
H -1.219 0.619 -1.327
C -1.695 -1.067 -0.012
S -2.696 0.073 0.998
O -0.786 -1.841 0.742
H 1.325 -0.717 -0.930
H -2.406 -1.759 -0.453
N 2.220 1.538 -0.291
O 0.129 2.005 0.407
C 0.552 -0.230 -0.339
H -0.722 -0.970 -1.930
C 0.331 -1.007 0.981
C 0.929 1.206 -0.050
H 2.864 0.889 -0.699
H 2.520 2.475 -0.093
H -1.813 1.085 0.988
H 0.115 -0.310 1.795

Rotational constants (GHz): 2.419, 1.020, 0.853

CCc1ocnc1CNc1cc(O)cnn1, C10H12N4O2

28
CCc1ocnc1CNc1cc(O)cnn1
C -1.369 -1.168 1.976
H -2.662 -0.397 -1.920
O 3.284 2.908 -1.656
H -2.324 0.448 -0.408
N -0.851 -2.421 -1.484
O -0.540 -3.033 0.631
H -0.318 -0.557 3.761
N -0.892 0.649 -1.896
C 1.911 2.528 0.298
C -0.086 -0.961 2.777
C -1.122 -1.787 0.652
H -2.065 -1.795 2.537
H 3.822 3.337 -0.986
N 0.826 2.039 0.866
H 0.026 -4.276 -0.925
H -0.585 0.253 -2.768
N -0.089 1.398 0.136
C -0.416 -3.327 -0.680
H 2.608 3.031 0.957
C -1.319 -1.414 -0.634
C -1.885 -0.156 -1.197
H -1.852 -0.208 1.802
C 2.167 2.408 -1.079
C 1.242 1.758 -1.846
H 0.568 -0.257 2.267
H 0.442 -1.904 2.911
C 0.105 1.266 -1.179
H 1.375 1.639 -2.911

Rotational constants (GHz): 0.909, 0.349, 0.303

COc1cccc(C(=O)NCC2CC2)c1, C12H15NO2

30
COc1cccc(C(=O)NCC2CC2)c1
H 2.849 -0.537 -0.060
C -0.542 4.476 0.220
H -2.678 -1.636 -0.260
C 1.261 2.961 0.398
N 0.528 -1.706 -0.481
C 2.600 2.745 0.734
H -0.803 -3.648 1.129
H -2.898 -2.328 1.415
H -0.861 -2.536 -1.737
C -0.304 -2.837 -0.851
H -2.978 -4.649 0.444
C 0.153 -0.430 -0.758
H 4.197 1.331 0.819
H 3.182 3.576 1.105
O -0.848 -0.162 -1.405
C 1.054 0.645 -0.230
C 3.156 1.488 0.576
H -0.712 4.273 -0.838
C -2.528 -2.467 0.411
H -0.713 5.527 0.422
H 0.350 -3.666 -1.126
H -2.780 -3.948 -1.224
C -1.261 -3.252 0.231
O 0.805 4.226 0.578
H 1.243 -1.843 0.211
C -2.578 -3.855 -0.168
C 0.488 1.914 -0.089
H -0.544 2.038 -0.377
C 2.388 0.428 0.094
H -1.226 3.873 0.819

Rotational constants (GHz): 1.235, 0.283, 0.246